**Bonds broken and formed, calculated (gas phase, 298.15 K, bond dissociation enthalpies in kcal/mol, ±0.5 kcal/mol)**

N#CCC1=CC1 + hydrogen peroxide (OO) -> N#CCO + OC1=CC1
Broken: C-C in N#CCC1=CC1 92.7, O-O in hydrogen peroxide (OO) 50.1
Formed: C-O in N#CCO 83.3, C-O in OC1=CC1 106.2
ΔH = 142.8 - 189.5 = -46.7 kcal/mol

Cc1ccc(CCO)o1 + hydrogen ([H][H]) -> methane (C) + 2-(2-hydroxyethyl)furan (OCCc1ccco1)
Broken: C-C in Cc1ccc(CCO)o1 113.0, H-H in hydrogen ([H][H]) 104.1
Formed: C-H in methane (C) 104.7, C-H in 2-(2-hydroxyethyl)furan (OCCc1ccco1) 119.8
ΔH = 217.1 - 224.5 = -7.4 kcal/mol

C#CCCC(N)O + hydrogen ([H][H]) -> ethylacetylene (C#CCC) + NCO
Broken: C-C in C#CCCC(N)O 88.0, H-H in hydrogen ([H][H]) 104.1
Formed: C-H in ethylacetylene (C#CCC) 102.4, C-H in NCO 94.6
ΔH = 192.1 - 197.0 = -4.9 kcal/mol